Tautomeric equilibria (computed, gas phase, 298.15 K, ±0.02 eV)

| tautomer A | tautomer B | ΔH (A to B) (eV) | ΔG (A to B) (eV) | B at equilibrium (%) |
| --- | --- | --- | --- | --- |
| CC=C1C=CC=C(C(C)C)N1 | CCc1cccc(C(C)C)n1 | -0.949 | -0.941 | >99 |
| CCC1=CC=CC(=C(C)C)N1 | CCc1cccc(C(C)C)n1 | -0.984 | -0.936 | >99 |
| CC=C1C=CC=C(C(F)(F)F)N1 | CCc1cccc(C(F)(F)F)n1 | -0.939 | -0.913 | >99 |
| CCc1cccc(C(=N)O)n1 | CCc1cccc(C(N)=O)n1 | -0.496 | -0.523 | >99 |
| CC=C1C=CC=C(C(N)=O)N1 | CCc1cccc(C(N)=O)n1 | -0.986 | -0.964 | >99 |